# Conformers of CS/C(=N/O)n1cc(Br)nc1/C=C/NNCN, computed (isolated molecules, atoms numbered as in the SMILES, hydrogens last, from a machine-learned potential, ±0.4 kJ/mol)

conformer	shape	relative energy (kJ/mol)
1	C1-S2-C3-N4 -7°; C3-N4-O5-H21 -177°; S2-C3-N6-C7 -58°; N10-C11-C12-C13 -2°; C12-C13-N14-N15 -14°	0.00
2	C1-S2-C3-N4 -6°; C3-N4-O5-H21 180°; S2-C3-N6-C7 -58°; N10-C11-C12-C13 -1°; C12-C13-N14-N15 -14°	4.73
3	C1-S2-C3-N4 -6°; C3-N4-O5-H21 -177°; S2-C3-N6-C7 -60°; N10-C11-C12-C13 0°; C12-C13-N14-N15 -14°	6.41
4	C1-S2-C3-N4 -5°; C3-N4-O5-H21 -177°; S2-C3-N6-C7 -58°; N10-C11-C12-C13 0°; C12-C13-N14-N15 150°	7.01